**Computed effects of one substituent (isolated molecules, 298.15 K, from a machine-learned potential, ±2 kJ/mol)**

**Bond dissociation enthalpy**

substituent,molecule,product,bond dissociation enthalpy (kJ/mol)
isopropyl,CC(C)c1ccon1,CC(C)c1[c]con1 + [H],506
amino,Nc1ccon1,Nc1[c]con1 + [H],507
H,c1cnoc1,[c]1cnoc1 + [H],509
methylthio,CSc1ccon1,CSc1[c]con1 + [H],510
methoxy,COc1ccon1,COc1[c]con1 + [H],512
hydroxy,Oc1ccon1,Oc1[c]con1 + [H],513
chloro,Clc1ccon1,Clc1[c]con1 + [H],514
methylsulfonyl,CS(=O)(=O)c1ccon1,CS(=O)(=O)c1[c]con1 + [H],517

substituent,molecule,product,bond dissociation enthalpy (kJ/mol)
bromo,CC(Br)CCc1ccccc1,[CH2]C(Br)CCc1ccccc1 + [H],418
ethyl,CCC(C)CCc1ccccc1,[CH2]C(CC)CCc1ccccc1 + [H],423
hydroxymethyl,CC(CO)CCc1ccccc1,[CH2]C(CO)CCc1ccccc1 + [H],423
aminomethyl,CC(CN)CCc1ccccc1,[CH2]C(CN)CCc1ccccc1 + [H],424
phenyl,CC(CCc1ccccc1)c1ccccc1,[CH2]C(CCc1ccccc1)c1ccccc1 + [H],425
methoxycarbonyl,COC(=O)C(C)CCc1ccccc1,[CH2]C(CCc1ccccc1)C(=O)OC + [H],427
cyano,CC(C#N)CCc1ccccc1,[CH2]C(C#N)CCc1ccccc1 + [H],431
fluoro,CC(F)CCc1ccccc1,[CH2]C(F)CCc1ccccc1 + [H],431

**Proton affinity**

substituent,molecule,product,proton affinity (kJ/mol)
cyano,CC(C)(C)c1cccc(OCC#N)c1,CC(C)(C)c1cccc([OH+]CC#N)c1,749
bromo,CC(C)(C)c1cccc(OCBr)c1,CC(C)(C)c1cccc([OH+]CBr)c1,766
H,COc1cccc(C(C)(C)C)c1,C[OH+]c1cccc(C(C)(C)C)c1,798
vinyl,C=CCOc1cccc(C(C)(C)C)c1,C=CC[OH+]c1cccc(C(C)(C)C)c1,820
isopropyl,CC(C)COc1cccc(C(C)(C)C)c1,CC(C)C[OH+]c1cccc(C(C)(C)C)c1,824
phenyl,CC(C)(C)c1cccc(OCc2ccccc2)c1,CC(C)(C)c1cccc([OH+]Cc2ccccc2)c1,832
cyclopropyl,CC(C)(C)c1cccc(OCC2CC2)c1,CC(C)(C)c1cccc([OH+]CC2CC2)c1,832
acetyl,CC(=O)COc1cccc(C(C)(C)C)c1,CC(=O)C[OH+]c1cccc(C(C)(C)C)c1,834